**Bond dissociation enthalpies, calculated (gas phase, 298.15 K, ±0.4 kcal/mol)**

CCC(=C=O)C[N+](=O)[O-]

| bond | radicals formed | bond dissociation enthalpy (kcal/mol) |
| --- | --- | --- |
| C-H | [CH2]CC(=C=O)C[N+](=O)[O-] + [H] | 101.7 |
| C-C | [CH2]C + O=C=[C]C[N+](=O)[O-] | 90.9 |
| C-C | CC[C]=C=O + [CH2][N+](=O)[O-] | 89.4 |
| C-H | C[CH]C(=C=O)C[N+](=O)[O-] + [H] | 89.4 |
| C-H | CCC(=C=O)[CH][N+](=O)[O-] + [H] | 86.0 |
| C-C | [CH3] + [CH2]C(=C=O)C[N+](=O)[O-] | 80.0 |
| C-N | [CH2]C(=C=O)CC + O=[N+][O-] | 49.3 |

CCC(C)=C=O

| bond | radicals formed | bond dissociation enthalpy (kcal/mol) |
| --- | --- | --- |
| C-H | [CH2]CC(C)=C=O + [H] | 101.8 |
| C-H | [CH2]C(=C=O)CC + [H] | 90.0 |
| C-C | CC[C]=C=O + [CH3] | 89.6 |
| C-C | [CH2]C + C[C]=C=O | 88.5 |
| C-H | C[CH]C(C)=C=O + [H] | 88.2 |
| C-C | [CH3] + [CH2]C(C)=C=O | 78.1 |

CCC(O)=C=O

| bond | radicals formed | bond dissociation enthalpy (kcal/mol) |
| --- | --- | --- |
| C-H | [CH2]CC(O)=C=O + [H] | 101.6 |
| C-O | CC[C]=C=O + [OH] | 87.1 |
| C-C | [CH2]C + O=C=[C]O | 83.0 |
| C-H | C[CH]C(O)=C=O + [H] | 77.5 |
| O-H | CCC([O])=C=O + [H] | 69.3 |
| C-C | [CH3] + [CH2]C(O)=C=O | 66.7 |

CCCC=C=O

| bond | radicals formed | bond dissociation enthalpy (kcal/mol) |
| --- | --- | --- |
| C-H | [CH2]CCC=C=O + [H] | 101.5 |
| C-H | CCC[C]=C=O + [H] | 100.6 |
| C-H | C[CH]CC=C=O + [H] | 99.1 |
| C-C | [CH2]CC + [CH]=C=O | 92.0 |
| C-C | [CH3] + [CH2]CC=C=O | 89.9 |
| C-H | CC[CH]C=C=O + [H] | 88.6 |
| C-C | [CH2]C + [CH2]C=C=O | 77.5 |